**Deprotonation enthalpies (calculated, isolated molecules, 298.15 K, machine-learned potential, ±2 kJ/mol)**

**O=C(O)N1CCC(C2CC2)C1**

| ion formed | atom | deprotonation enthalpy (kJ/mol) |
| --- | --- | --- |
| O=C([O-])N1CCC(C2CC2)C1 | O | 1455.3 |

**CS(=O)CO[SiH2]C1CCC1**

| ion formed | atom | deprotonation enthalpy (kJ/mol) |
| --- | --- | --- |
| CS(=O)[CH-]O[SiH2]C1CCC1 | C | 1553.4 |

**COc1nc(C(C)(C)C)c[nH]1**

| ion formed | atom | deprotonation enthalpy (kJ/mol) |
| --- | --- | --- |
| COc1nc(C(C)(C)C)c[n-]1 | N | 1457.7 |

**COCC1CCN1**

| ion formed | atom | deprotonation enthalpy (kJ/mol) |
| --- | --- | --- |
| COCC1CC[N-]1 | N | 1626.3 |

**O=S(=O)(NC1CNC2SCCCCC12)c1cccc(NO)c1**

| ion formed | atom | deprotonation enthalpy (kJ/mol) |
| --- | --- | --- |
| O=S(=O)([N-]C1CNC2SCCCCC12)c1cccc(NO)c1 | N | 1427.9 |
| O=S(=O)(NC1CNC2SCCCCC12)c1cccc([N-]O)c1 | N | 1432.7 |
| O=S(=O)(NC1CNC2SCCCCC12)c1cccc(N[O-])c1 | O | 1453.1 |